Calculated conformers of FC(F)(F)c1ccc(CO/C=C/C2CC2)cc1 (gas phase, atoms numbered as in the SMILES, hydrogens last, ±0.1 kcal/mol)

conformer: shape, ΔE (kcal/mol)
- 1: F1-C2-C5-C6 112°; C7-C8-C9-O10 -153°; C8-C9-O10-C11 74°; C9-O10-C11-C12 -3°; C11-C12-C13-C14 101°, 0.00
- 2: F1-C2-C5-C6 -130°; C7-C8-C9-O10 -28°; C8-C9-O10-C11 -74°; C9-O10-C11-C12 2°; C11-C12-C13-C14 -32°, 0.03
- 3: F1-C2-C5-C6 -148°; C7-C8-C9-O10 32°; C8-C9-O10-C11 73°; C9-O10-C11-C12 -2°; C11-C12-C13-C14 31°, 0.03
- 4: F1-C2-C5-C6 152°; C7-C8-C9-O10 -54°; C8-C9-O10-C11 178°; C9-O10-C11-C12 -1°; C11-C12-C13-C14 29°, 0.34
- 5: F1-C2-C5-C6 38°; C7-C8-C9-O10 28°; C8-C9-O10-C11 74°; C9-O10-C11-C12 -3°; C11-C12-C13-C14 39°, 1.93